Deprotonation enthalpies, computed (gas phase, 298.15 K, ±0.5 kcal/mol)

CCOc1c[nH]c(C(=O)OC)c1

ion formed	atom	deprotonation enthalpy (kcal/mol)
CCOc1c[n-]c(C(=O)OC)c1	N	348.3

CCOc1c[nH]c(OC(N)CO)n1

ion formed	atom	deprotonation enthalpy (kcal/mol)
CCOc1c[n-]c(OC(N)CO)n1	N	339.3

CCOc1c[nH]nn1

ion formed	atom	deprotonation enthalpy (kcal/mol)
CCOc1c[n-]nn1	N	341.6